**Enthalpies of isomers (calculated, gas phase, 298.15 K)**

C7H7F3O2 (±0.2 kcal/mol):

isomer: ΔH relative to the lowest isomer listed (kcal/mol)
- C=CO[C@H](C=O)/C=C/C(F)(F)F: 0.0
- C=CO[C@H](C=O)/C=C\C(F)(F)F: 3.7

C5H7N3O2S (±0.5 kcal/mol):

- C[S@](=O)c1c[nH]c(=O)nc1N: 7.3
- CS(=O)(=O)c1cnc(N)cn1: 18.5
- CS(=O)(=O)c1ncc(N)cn1: 24.4
- CS(=O)(=O)[C@](N)(C#N)CC#N: 32.7
- COC(=O)NC(=S)NCC#N: 0.0